Conformers of CC(=O)C[C@H]1C=C[C@H](CN)C=C1, calculated (gas phase, atoms numbered as in the SMILES, hydrogens last, machine-learned potential, ±0.1 kcal/mol)

conformer,shape,energy above the lowest (kcal/mol)
1,C1-C2-C4-C5 167°; C2-C4-C5-C6 168°; C7-C8-C9-N10 -62°; C8-C9-N10-H24 58°,0.00
2,C1-C2-C4-C5 -169°; C2-C4-C5-C6 67°; C7-C8-C9-N10 171°; C8-C9-N10-H24 -72°,1.34
3,C1-C2-C4-C5 -168°; C2-C4-C5-C6 67°; C7-C8-C9-N10 62°; C8-C9-N10-H24 -63°,1.45
4,C1-C2-C4-C5 -168°; C2-C4-C5-C6 67°; C7-C8-C9-N10 173°; C8-C9-N10-H24 63°,1.46
5,C1-C2-C4-C5 164°; C2-C4-C5-C6 169°; C7-C8-C9-N10 -67°; C8-C9-N10-H24 56°,1.75